Proton affinities of O=C(O)CNCCO (computed, isolated molecules, 298.15 K, machine-learned potential, ±1.9 kJ/mol)

ion formed,atom,proton affinity (kJ/mol)
O=C(O)C[NH2+]CCO,N,938.9
OCCNCC(O)=[OH+],O,884.5